Reaction thermochemistry, calculated (gas phase, 298.15 K, ±0.6 kcal/mol)

{"reaction": "COCNC(=O)CO + ClCl -> O=C(CO)NCOCCl + Cl", "delta_h_kcal_per_mol": -30.9, "gibbs_energy_of_reaction_kcal_per_mol": -30.2}
{"reaction": "COCNC(=O)CO -> COCNC(=O)C=O + [H][H]", "delta_h_kcal_per_mol": 21.2, "gibbs_energy_of_reaction_kcal_per_mol": 12.7}
{"reaction": "COCNC(=O)CO + C -> CO + COCNC(C)=O", "delta_h_kcal_per_mol": 6.4, "gibbs_energy_of_reaction_kcal_per_mol": 3.8}
{"reaction": "COCNC(=O)CO + C -> CCO + COCNC=O", "delta_h_kcal_per_mol": 11.2, "gibbs_energy_of_reaction_kcal_per_mol": 8.8}
{"reaction": "OCc1cn[nH]c1 + C -> CO + Cc1cn[nH]c1", "delta_h_kcal_per_mol": 4.7, "gibbs_energy_of_reaction_kcal_per_mol": 2.6}
{"reaction": "OCc1cn[nH]c1 + O[N+](=O)[O-] -> O=[N+]([O-])c1[nH]ncc1CO + O", "delta_h_kcal_per_mol": -27.9, "gibbs_energy_of_reaction_kcal_per_mol": -25.7}
{"reaction": "OCc1cn[nH]c1 + O[N+](=O)[O-] -> O=[N+]([O-])c1n[nH]cc1CO + O", "delta_h_kcal_per_mol": -28.4, "gibbs_energy_of_reaction_kcal_per_mol": -26.1}
{"reaction": "OCc1cn[nH]c1 + ClCl -> OCc1c[nH]nc1Cl + Cl", "delta_h_kcal_per_mol": -27.9, "gibbs_energy_of_reaction_kcal_per_mol": -27.3}
{"reaction": "CC(C)C(C)O[N+](=O)[O-] + ClCl -> CC(C)C(C)(Cl)O[N+](=O)[O-] + Cl", "delta_h_kcal_per_mol": -26.8, "gibbs_energy_of_reaction_kcal_per_mol": -25.5}
{"reaction": "CC(C)C(C)O[N+](=O)[O-] + C -> CC + CCC(C)O[N+](=O)[O-]", "delta_h_kcal_per_mol": 3.5, "gibbs_energy_of_reaction_kcal_per_mol": 2.4}
{"reaction": "CC(C)C(C)O[N+](=O)[O-] + O -> CC(C)C(C)O + O[N+](=O)[O-]", "delta_h_kcal_per_mol": 6.4, "gibbs_energy_of_reaction_kcal_per_mol": 4.9}
{"reaction": "CC(C)C(C)O[N+](=O)[O-] + ClCl -> CC(CCl)C(C)O[N+](=O)[O-] + Cl", "delta_h_kcal_per_mol": -28.2, "gibbs_energy_of_reaction_kcal_per_mol": -27.5}
{"reaction": "O=C(CCCl)C(O)S + O -> O=C(CCO)C(O)S + Cl", "delta_h_kcal_per_mol": 4.8, "gibbs_energy_of_reaction_kcal_per_mol": 5.6}
{"reaction": "O=C(CCCl)C(O)S + ClCl -> O=C(CC(Cl)Cl)C(O)S + Cl", "delta_h_kcal_per_mol": -26.6, "gibbs_energy_of_reaction_kcal_per_mol": -25.3}
{"reaction": "O=C(CCCl)C(O)S + CO -> COC(O)(CCCl)C(O)S", "delta_h_kcal_per_mol": -9.0, "gibbs_energy_of_reaction_kcal_per_mol": 5.0}
{"reaction": "O=C(CCCl)C(O)S + ClCl -> O=C(CCCl)C(O)(S)Cl + Cl", "delta_h_kcal_per_mol": -29.2, "gibbs_energy_of_reaction_kcal_per_mol": -27.7}
{"reaction": "Cc1cscc1Cl + ClCl -> ClCc1cscc1Cl + Cl", "delta_h_kcal_per_mol": -26.0, "gibbs_energy_of_reaction_kcal_per_mol": -25.4}
{"reaction": "Cc1cscc1Cl + ClCl -> Cc1c(Cl)csc1Cl + Cl", "delta_h_kcal_per_mol": -25.7, "gibbs_energy_of_reaction_kcal_per_mol": -25.5}
{"reaction": "Cc1cscc1Cl + ClCl -> Cc1csc(Cl)c1Cl + Cl", "delta_h_kcal_per_mol": -24.7, "gibbs_energy_of_reaction_kcal_per_mol": -24.3}
{"reaction": "Cc1cscc1Cl + O[N+](=O)[O-] -> Cc1c(Cl)csc1[N+](=O)[O-] + O", "delta_h_kcal_per_mol": -25.4, "gibbs_energy_of_reaction_kcal_per_mol": -24.0}
{"reaction": "C=CC1CC1COC + C=CC=C -> COCC1CC1C1CC=CCC1", "delta_h_kcal_per_mol": -40.4, "gibbs_energy_of_reaction_kcal_per_mol": -25.5}
{"reaction": "C=CC1CC1COC + Br -> COCC1CC1CCBr", "delta_h_kcal_per_mol": -17.2, "gibbs_energy_of_reaction_kcal_per_mol": -6.3}
{"reaction": "C=CC1CC1COC + C -> C=CC1CC1C + COC", "delta_h_kcal_per_mol": 5.5, "gibbs_energy_of_reaction_kcal_per_mol": 4.2}
{"reaction": "C=CC1CC1COC + O -> COCC1CC1C(C)O", "delta_h_kcal_per_mol": -13.9, "gibbs_energy_of_reaction_kcal_per_mol": -2.6}